**Conformers, calculated (isolated molecules, atoms numbered as in the SMILES, hydrogens last, from a machine-learned potential, ±0.4 kJ/mol)**

**C#C[C@]1([C@H](O)c2cnoc2)CCO1**

conformer: shape | relative energy (kJ/mol)
1: C2-C3-C4-O5 -60°; C3-C4-O5-H16 57°; C3-C4-C6-C7 -67° | 0.0
2: C2-C3-C4-O5 179°; C3-C4-O5-H16 -64°; C3-C4-C6-C7 38° | 2.2
3: C2-C3-C4-O5 66°; C3-C4-O5-H16 47°; C3-C4-C6-C7 80°; hydrogen bond O5-H···O13 2.26 Å | 5.4
4: C2-C3-C4-O5 67°; C3-C4-O5-H16 47°; C3-C4-C6-C7 -77°; hydrogen bond O5-H···O13 2.25 Å | 6.4
5: C2-C3-C4-O5 -65°; C3-C4-O5-H16 159°; C3-C4-C6-C7 -72° | 9.9

**C#C[C@]1([C@@H](O)c2cnoc2)CCO1**

1: C2-C3-C4-O5 171°; C3-C4-O5-H16 -50°; C3-C4-C6-C7 70°; hydrogen bond O5-H···O13 2.18 Å | 0.0
2: C2-C3-C4-O5 170°; C3-C4-O5-H16 -50°; C3-C4-C6-C7 -104°; hydrogen bond O5-H···O13 2.18 Å | 2.0
3: C2-C3-C4-O5 -63°; C3-C4-O5-H16 61°; C3-C4-C6-C7 42° | 8.8
4: C2-C3-C4-O5 63°; C3-C4-O5-H16 48°; C3-C4-C6-C7 -65° | 14.2
5: C2-C3-C4-O5 -177°; C3-C4-O5-H16 -162°; C3-C4-C6-C7 80° | 15.2

**C1CC[C@]23CC[C@@H]2NC[C@H]3C1**

1: C5 on C4 axial; C7 on C4 equatorial; C9 on C10 equatorial | 0.0
2: C5 on C4 axial; C7 on C4 equatorial; C9 on C10 equatorial | 0.2
3: differs in other angles | 5.4

**NC(=O)c1ocnc1OC(F)(F)F**

1: H14-N1-C2-O3 180°; N1-C2-C4-O5 -180°; N7-C8-O9-C10 1°; C8-O9-C10-F11 -62° | 0.0
2: H14-N1-C2-O3 -180°; N1-C2-C4-O5 0°; N7-C8-O9-C10 0°; C8-O9-C10-F11 -61° | 3.6

**CP(C)/C=C\c1cccc(C(F)F)c1**

1: C1-P2-C4-C5 60°; C4-C5-C6-C7 28°; C9-C10-C11-F12 -37° | 0.0
2: C1-P2-C4-C5 -112°; C4-C5-C6-C7 -144°; C9-C10-C11-F12 -22° | 0.5
3: C1-P2-C4-C5 59°; C4-C5-C6-C7 -148°; C9-C10-C11-F12 -10° | 0.8
4: C1-P2-C4-C5 -151°; C4-C5-C6-C7 -32°; C9-C10-C11-F12 -33° | 1.9
5: C1-P2-C4-C5 -106°; C4-C5-C6-C7 -153°; C9-C10-C11-F12 126° | 3.5

**CONC(=S)NOC(F)(F)F**

1: C1-O2-N3-C4 -120°; O2-N3-C4-S5 -159°; N3-C4-N6-O7 -167°; C4-N6-O7-C8 -119°; N6-O7-C8-F9 -62° | 0.0
2: C1-O2-N3-C4 -128°; O2-N3-C4-S5 -150°; N3-C4-N6-O7 37°; C4-N6-O7-C8 -142°; N6-O7-C8-F9 60° | 3.4
3: C1-O2-N3-C4 134°; O2-N3-C4-S5 164°; N3-C4-N6-O7 -154°; C4-N6-O7-C8 -120°; N6-O7-C8-F9 -63° | 5.7
4: C1-O2-N3-C4 78°; O2-N3-C4-S5 -157°; N3-C4-N6-O7 43°; C4-N6-O7-C8 -143°; N6-O7-C8-F9 -61° | 7.4